## Computed bonds broken and formed (isolated molecules, 298.15 K, bond dissociation enthalpies in kJ/mol, ±2 kJ/mol)

COc1nc(CO)co1 + bromine (BrBr) -> OCBr + COc1nc(Br)co1
Broken: C-C in COc1nc(CO)co1 450, Br-Br in bromine (BrBr) 192
Formed: C-Br in OCBr 287, C-Br in COc1nc(Br)co1 358
ΔH = 642 - 645 = -3 kJ/mol